**Calculated conformers of FC(F)C=C=C[SiH3] (gas phase, atoms numbered as in the SMILES, hydrogens last, ±0.1 kcal/mol)**

conformer,shape,relative energy (kcal/mol)
1,F1-C2-C4-C5 -122°,0.00
2,F1-C2-C4-C5 122°,1.02